Bond dissociation enthalpies of N#Cc1cccnc1N, computed (gas phase, 298.15 K, ±0.02 eV)

bond	radicals formed	bond dissociation enthalpy (eV)
C-C	[C]#N + Nc1[c]cccn1	5.870
C-N	N#Cc1[c]nccc1 + amino radical, [NH2]	4.740
C-H	N#Cc1[c]ccnc1N + hydrogen atom, [H]	4.935
C-H	N#Cc1c[c]cnc1N + hydrogen atom, [H]	4.999
C-H	N#Cc1cc[c]nc1N + hydrogen atom, [H]	4.671
N-H	N#Cc1cccnc1[NH] + hydrogen atom, [H]	4.310